## Calculated reaction thermochemistry (isolated molecules, 298.15 K, ±0.7 kcal/mol)

reaction,type,ΔH (kcal/mol),ΔG (kcal/mol)
CCN1CCC(C2CC2)CC1 + ClCl (chlorine) = CCN1CCC(C2CC2)C(Cl)C1 + Cl (hydrogen chloride),chlorination of a saturated carbon,-34.5,-33.9
CCN1CCC(C=O)CC1 + C (methane) = C=O (formaldehyde) + CCN1CCC(C)CC1,exchange of groups with methane,9.9,9.0
CCN1CCC(C=O)CC1 + NO (hydroxylamine) = CCN1CCC(C=NO)CC1 + O (water),oxime formation,-12.3,-10.7
CCN1CCC(Cc2ccccc2)CC1 + O[N+](=O)[O-] (nitric acid) = CCN1CCC(Cc2cccc([N+](=O)[O-])c2)CC1 + O (water),nitration of the aromatic ring with nitric acid,-31.1,-29.4
CCN1CCC(Cc2ccccc2)CC1 + ClCl (chlorine) = CCN1CCC(Cc2ccccc2Cl)CC1 + Cl (hydrogen chloride),chlorination of the aromatic ring,-30.2,-29.3
CCN1CCC(N(C)C)CC1 + ClCl (chlorine) = CCN1CCC(Cl)(N(C)C)CC1 + Cl (hydrogen chloride),chlorination of a saturated carbon,-37.7,-36.9
CCN1CCC(N(C)C)CC1 + C (methane) = CC (ethane) + CN1CCC(N(C)C)CC1,exchange of groups with methane,3.4,2.7